**Computed geometry of CC[C@@H]1C[C@H](OC)CC[C@@H]1Cl, C9H17ClO (isolated molecules, Å, at the energy minimum)**

28
CC[C@@H]1C[C@H](OC)CC[C@@H]1Cl C9H17ClO
C 0.7186 2.2156 2.7923
C -0.1504 1.0622 2.3110
C 0.0068 0.7376 0.8288
C -0.9039 -0.4167 0.4205
C -0.8177 -0.7219 -1.0623
O -1.6967 -1.8038 -1.3111
C -1.9687 -2.0045 -2.6786
C 0.6198 -1.0304 -1.4599
C 1.5385 0.1243 -1.0777
C 1.4480 0.4797 0.3978
Cl 2.1874 -0.8424 1.3810
H 0.4774 2.4768 3.8213
H 1.7767 1.9584 2.7608
H 0.5669 3.1055 2.1790
H 0.0706 0.1656 2.8925
H -1.2021 1.2978 2.4873
H -0.2906 1.6287 0.2583
H -1.9373 -0.1816 0.6785
H -0.6266 -1.3167 0.9745
H -1.1655 0.1542 -1.6323
H -2.3480 -1.0878 -3.1418
H -2.7316 -2.7752 -2.7411
H -1.0875 -2.3380 -3.2317
H 0.6949 -1.2101 -2.5326
H 0.9291 -1.9435 -0.9479
H 1.2526 1.0202 -1.6386
H 2.5719 -0.1019 -1.3374
H 2.0671 1.3480 0.6093

Rotational constants (GHz): 1.535, 0.581, 0.494